**Isomers of C13H16N2OS3, computed (isolated molecules, 298.15 K, machine-learned potential, ±0.013 eV)**

isomer	enthalpy above the lowest of these (eV)
O=C(C/C=C\[C@H]1SC[C@H]2CSCS[C@@H]21)c1cc[nH]n1	0.000
O=C(C/C=C\[C@H]1SC[C@H]2CSCS[C@H]21)c1cc[nH]n1	0.187
O=C(C/C=C/[C@H]1SC[C@H]2CSCS[C@H]21)c1cc[nH]n1	0.140
O=C(C/C=C/[C@H]1SC[C@@H]2CSCS[C@@H]21)c1cc[nH]n1	0.094